## Bond lengths and angles (computed, isolated molecules, atoms numbered as in the SMILES, hydrogens last)

### CC[C@@H](CC(C)C)C(=O)NCc1ccccc1

bond     length (Å)
C1-C2    1.522
C2-C3    1.530
C3-C4    1.529
C4-C5    1.527
C5-C6    1.525
C5-C7    1.524
C3-C8    1.518
C8=O9    1.222
C8-N10   1.359
N10-C11  1.454
C11-C12  1.507
C12:C13  1.392
C13:C14  1.392
C14:C15  1.389
C15:C16  1.393
C16:C17  1.389
C17:C12  1.397

angle        value (degrees)
C1-C2-C3     113.1
C2-C3-C4     111.0
C2-C3-C8     109.0
C4-C3-C8     109.3
C3-C4-C5     115.4
C4-C5-C6     112.2
C4-C5-C7     109.8
C6-C5-C7     110.2
C3-C8-O9     121.7
C3-C8-N10    115.8
O9-C8-N10    122.4
C8-N10-C11   121.6
N10-C11-C12  112.5
C11-C12-C13  120.7

### O=[N+]([O-])c1ccc(C=C=CC2CCC2)cc1

bond     length (Å)
O1=N2    1.223
N2-O3    1.223
N2-C4    1.465
C4:C5    1.389
C5:C6    1.384
C6:C7    1.400
C7-C8    1.469
C8=C9    1.315
C9=C10   1.307
C10-C11  1.497
C11-C12  1.541
C12-C13  1.545
C13-C14  1.544
C7:C15   1.397
C15:C16  1.388
C16:C4   1.385
C14-C11  1.552

angle       value (degrees)
O1-N2-O3    124.7
O1-N2-C4    117.7
O3-N2-C4    117.6
N2-C4-C5    118.9
N2-C4-C16   119.0
C5-C4-C16   122.1
C4-C5-C6    118.7
C5-C6-C7    120.8
C6-C7-C8    121.7
C6-C7-C15   118.9
C8-C7-C15   119.3
C7-C8-C9    124.2
C8-C9-C10   178.1
C9-C10-C11  123.8

### CC(=O)C/C=C/C=N/c1ccc(N)cc1

bond     length (Å)
C1-C2    1.506
C2=O3    1.210
C2-C4    1.520
C4-C5    1.490
C5=C6    1.339
C6-C7    1.452
C7=N8    1.279
N8-C9    1.410
C9:C10   1.396
C10:C11  1.388
C11:C12  1.395
C12-N13  1.398
C12:C14  1.397
C14:C15  1.386
C15:C9   1.395

angle        value (degrees)
C1-C2-O3     122.3
C1-C2-C4     115.8
O3-C2-C4     121.9
C2-C4-C5     113.4
C4-C5-C6     123.8
C5-C6-C7     122.1
C6-C7-N8     120.9
C7-N8-C9     118.4
N8-C9-C10    123.6
N8-C9-C15    117.9
C10-C9-C15   118.5
C9-C10-C11   120.7
C10-C11-C12  120.7
C11-C12-N13  120.7

### CC(=O)C/C=C\C=N/c1ccc(N)cc1

bond     length (Å)
C1-C2    1.505
C2=O3    1.210
C2-C4    1.524
C4-C5    1.501
C5=C6    1.343
C6-C7    1.461
C7=N8    1.282
N8-C9    1.411
C9:C10   1.395
C10:C11  1.386
C11:C12  1.397
C12-N13  1.399
C12:C14  1.395
C14:C15  1.389
C15:C9   1.395

angle        value (degrees)
C1-C2-O3     122.7
C1-C2-C4     116.2
O3-C2-C4     121.1
C2-C4-C5     108.4
C4-C5-C6     126.8
C5-C6-C7     124.6
C6-C7-N8     127.5
C7-N8-C9     120.3
N8-C9-C10    118.5
N8-C9-C15    122.8
C10-C9-C15   118.6
C9-C10-C11   120.7
C10-C11-C12  120.7
C11-C12-N13  120.6

### CC(=O)C/C=C\C=N\c1ccc(N)cc1

bond     length (Å)
C1-C2    1.505
C2=O3    1.211
C2-C4    1.522
C4-C5    1.510
C5=C6    1.343
C6-C7    1.452
C7=N8    1.282
N8-C9    1.409
C9:C10   1.399
C10:C11  1.387
C11:C12  1.397
C12-N13  1.398
C12:C14  1.397
C14:C15  1.386
C15:C9   1.395

angle        value (degrees)
C1-C2-O3     122.3
C1-C2-C4     116.6
O3-C2-C4     121.1
C2-C4-C5     110.1
C4-C5-C6     124.4
C5-C6-C7     124.2
C6-C7-N8     119.9
C7-N8-C9     118.3
N8-C9-C10    123.9
N8-C9-C15    117.5
C10-C9-C15   118.6
C9-C10-C11   120.5
C10-C11-C12  120.8
C11-C12-N13  120.6